## Bonds broken and formed, calculated (isolated molecules, 298.15 K, bond dissociation enthalpies in kJ/mol, ±2 kJ/mol)

O=C(O)CC(O)(O)Oc1ccccc1 + [H][H] → O=C(O)CC(O)Oc1ccccc1 + O: ΔH -34.8 kJ/mol
  broken: C-O in O=C(O)CC(O)(O)Oc1ccccc1 438.3, H-H in [H][H] 435.4
  formed: C-H in O=C(O)CC(O)Oc1ccccc1 412.1, O-H in O 496.4

CCOC(=O)CC(C)(C)C + ClCl → CC(Cl)OC(=O)CC(C)(C)C + Cl: ΔH -131.0 kJ/mol
  broken: C-H in CCOC(=O)CC(C)(C)C 408.4, Cl-Cl in ClCl 242.0
  formed: C-Cl in CC(Cl)OC(=O)CC(C)(C)C 350.3, H-Cl in Cl 431.1